Bond lengths and angles of C[S@@](=O)CC(=N)CO (computed, isolated molecules, atoms numbered as in the SMILES, hydrogens last):

bond: length (Å)
C1-S2: 1.788
S2=O3: 1.494
S2-C4: 1.826
C4-C5: 1.500
C5=N6: 1.275
C5-C7: 1.519
C7-O8: 1.401

angle: value (degrees)
C1-S2-O3: 106.0
C1-S2-C4: 97.7
O3-S2-C4: 106.9
S2-C4-C5: 111.2
C4-C5-N6: 118.3
C4-C5-C7: 117.6
N6-C5-C7: 124.1
C5-C7-O8: 114.3